## Computed electron affinities of radicals (gas phase, 298.15 K, from a machine-learned potential, ±0.5 kcal/mol)

radical: anion, electron affinity (kcal/mol)
CP(C)(=O)CB([O])O: CP(C)(=O)CB([O-])O, 75.0